Calculated geometry (gas phase, Å, at the energy minimum)

46
C16H24N4O2
H 3.99 -2.76 -3.83
O -0.34 2.78 5.22
H -2.92 0.70 1.16
H 0.05 0.48 1.79
H 1.26 2.65 1.44
H -0.40 -3.26 -1.43
H -1.29 2.56 5.24
H 0.21 1.18 -0.69
C -0.59 0.59 -0.24
H 0.55 3.15 0.07
H -1.59 2.86 0.87
C 1.42 -1.18 -2.34
C 1.33 -3.45 -3.47
O -0.02 -1.66 0.35
N 3.34 0.12 -2.22
C 0.05 2.50 3.89
H -1.75 -2.51 -2.26
H -0.69 -4.13 -3.78
H 1.74 -3.79 -4.42
N -2.30 2.13 3.46
C -0.78 0.92 1.23
H -1.50 0.82 -0.81
H 1.51 -4.24 -2.74
C 2.07 -2.21 -3.03
N 2.05 -0.06 -1.97
H -3.12 2.55 3.05
H -1.54 0.23 3.84
N 0.44 3.13 1.08
H 5.05 -0.63 -3.04
C -2.32 0.68 3.22
H 0.39 1.46 3.80
H -1.28 3.86 2.98
H -3.27 0.30 3.57
H -0.38 -2.51 -4.39
C -0.67 -2.60 -2.26
C -0.78 2.44 1.47
C -0.22 -0.84 -0.52
H -2.07 -0.77 1.65
C 4.00 -0.84 -2.86
C -1.10 2.79 2.93
H 0.90 3.15 3.66
C -2.09 0.31 1.76
C 3.41 -2.02 -3.30
H -0.55 -0.47 -2.60
C -0.17 -3.19 -3.57
C -0.05 -1.23 -1.99

Structure: N[C@H]1[C@H](CC(=O)[C@@H]2CCCc3ccnnc32)CCN[C@H]1CO

22
C5H11BClNO3
O -2.87 -0.72 2.06
H -0.17 -0.94 -0.64
H -0.13 2.13 -0.94
H -1.23 1.10 -1.85
H -1.27 1.29 1.15
H 0.68 1.79 -3.22
C 0.69 0.33 0.90
H 1.16 1.30 0.96
C -0.82 0.32 1.04
Cl 2.46 1.18 -1.83
H 1.74 -0.61 2.37
H -0.02 -2.02 1.68
B -1.56 -0.89 1.69
H 2.28 -0.93 0.86
C 0.77 0.99 -2.50
C -0.24 1.14 -1.38
H -3.22 -1.52 2.44
O 0.67 -0.20 -3.20
H 0.74 -0.93 -2.58
N 1.44 -0.79 1.42
C -0.14 0.09 -0.31
O -0.97 -2.10 1.88

Structure: N[C@H]1[C@H](C[C@H](O)Cl)[C@H]1B(O)O

22
C5H11BClNO3
H -1.14 0.25 0.70
H -1.59 1.17 -1.62
H 1.60 -0.44 -0.54
Cl -0.95 3.10 0.40
C -0.52 0.01 -0.16
H -0.25 -1.70 -1.50
C 0.80 -0.68 0.16
H -0.68 -3.30 0.30
H 2.56 -0.49 2.98
H -0.71 3.34 -2.37
O 0.40 -1.45 2.57
H 1.04 2.23 -0.49
O 2.42 -0.34 2.05
N -1.07 -2.37 0.40
C -0.36 -1.44 -0.45
H 0.01 0.63 -2.13
C -0.57 1.01 -1.28
H -0.37 -1.83 2.11
H -2.04 -2.42 0.13
C 0.04 2.34 -0.91
B 1.21 -0.85 1.66
O 0.16 3.21 -1.99

Structure: N[C@H]1[C@H](C[C@@H](O)Cl)[C@H]1B(O)O

22
C5H11BClNO3
H 0.37 -1.47 -0.84
C 0.33 -1.96 1.22
H 1.48 0.63 1.13
H -2.84 1.29 0.79
C 0.93 -1.20 0.05
Cl 0.57 -3.74 0.97
C 0.89 1.23 -0.86
H 0.79 0.78 -1.84
H 1.30 3.17 -1.31
C -0.34 1.13 0.01
B -1.65 0.50 -0.53
H -2.48 -0.64 -1.86
H 2.63 2.27 -1.02
N 1.67 2.43 -0.72
O -2.89 0.75 0.01
O -1.61 -0.30 -1.64
H -1.39 -2.13 2.06
H 1.95 -1.54 -0.07
H -0.44 1.95 0.71
C 0.90 0.28 0.29
O -1.02 -1.66 1.31
H 0.85 -1.76 2.15

Structure: N[C@H]1[C@H](C[C@@H](O)Cl)[C@@H]1B(O)O

22
C5H11BClNO3
H -0.57 0.02 -3.56
H 0.13 1.32 0.43
H 1.61 0.79 -1.17
H -0.63 -1.50 1.40
C -0.09 -0.80 0.79
C 1.32 -1.19 0.47
O 1.01 0.76 -1.93
Cl -3.03 -0.08 1.67
C -0.48 0.64 1.02
B 0.23 -0.34 -1.84
H -0.09 -2.31 -0.80
H 2.58 0.21 1.23
C 0.26 -1.31 -0.61
N 2.31 -0.15 0.32
H 3.15 -0.53 -0.10
H 1.65 -2.12 0.91
H -2.07 2.56 1.61
H -0.36 0.90 2.07
C -1.92 0.92 0.63
O -0.64 -0.63 -2.85
O -2.26 2.26 0.72
H -2.13 0.61 -0.39

Structure: N[C@H]1[C@@H](C[C@H](O)Cl)[C@H]1B(O)O

23
C7H8F4N4
C -1.05 -0.77 0.09
C 2.34 0.07 -0.66
F -2.05 2.63 -0.10
C 1.19 -0.07 0.32
H 0.41 1.74 2.19
F 3.13 -1.07 -0.58
F -1.90 1.24 -1.74
F -3.34 0.89 -0.18
H 0.95 -3.17 -0.15
N -1.17 0.61 0.36
H 1.61 -0.14 1.33
C -2.11 1.32 -0.41
H 2.96 0.93 -0.42
N 0.59 2.12 1.26
C 0.24 -1.17 0.04
N -1.93 -1.80 -0.00
C 0.24 1.16 0.26
H 0.04 2.96 1.17
H -1.48 -3.87 -0.24
H 0.34 1.64 -0.71
N 0.18 -2.54 -0.06
H 1.97 0.14 -1.68
C -1.14 -2.85 -0.11

Structure: N[C@H]1[C@H](CF)c2[nH]cnc2N1C(F)(F)F